**Computed enthalpies of isomers of C7H11NO (gas phase, 298.15 K, from a machine-learned potential, ±0.008 eV)**

isomer: relative enthalpy (eV)
- C=CC/C=C\NC(C)=O: 0.000
- C=CC/C=C/NC(C)=O: 0.025